## Geometry and vibrations (computed, gas phase, Å, at the energy minimum)

### CC#CCC(=O)CCF, C7H9FO

Frequencies (harmonic, cm-1): 14, 29, 61, 84, 105, 163, 194, 258, 344, 368, 404, 444, 487, 617, 743, 795, 858, 893, 1054, 1057, 1058, 1078, 1099, 1155, 1172, 1214, 1248, 1311, 1320, 1355, 1421, 1435, 1457, 1467, 1492, 1493, 1526, 1770, 2322, 3032, 3051, 3052, 3083, 3092, 3110, 3126, 3128, 3142
Zero-point energy: 378 kJ/mol
Entropy at 298.15 K (vibrations below 60 cm^-1 counted as 60): 435.6 J/(mol K)
Rotational constants (GHz): 2.137, 0.792, 0.598

18
CC#CCC(=O)CCF
C 1.8991 -0.4233 -2.9119
C 1.2346 0.3377 -1.8581
C 0.6853 0.9729 -0.9926
C 0.0005 1.7197 0.0580
C -0.9573 0.8884 0.9032
O -1.9660 1.3866 1.3491
C -0.5740 -0.5387 1.1941
C -1.4999 -1.1732 2.2022
F -1.0876 -2.4808 2.4255
H 1.4043 -0.2667 -3.8683
H 2.9386 -0.1176 -3.0108
H 1.8777 -1.4881 -2.6881
H 0.7363 2.1371 0.7517
H -0.5657 2.5554 -0.3491
H 0.4604 -0.5663 1.5444
H -0.5857 -1.0968 0.2561
H -1.4760 -0.6468 3.1540
H -2.5246 -1.1992 1.8405

### CC#CCC(=O)CNC(C)=O, C8H11NO2

Frequencies (harmonic, cm-1): 20, 31, 35, 47, 50, 77, 125, 188, 197, 237, 280, 338, 363, 443, 449, 474, 496, 606, 636, 645, 776, 817, 842, 995, 1012, 1018, 1058, 1060, 1062, 1146, 1172, 1197, 1212, 1259, 1272, 1323, 1386, 1411, 1421, 1450, 1476, 1482, 1492, 1492, 1495, 1549, 1740, 1774, 2324, 3036, 3043, 3052, 3059, 3066, 3101, 3127, 3129, 3145, 3148, 3626
Zero-point energy: 466 kJ/mol
Entropy at 298.15 K (vibrations below 60 cm^-1 counted as 60): 490.8 J/(mol K)
Rotational constants (GHz): 1.537, 0.551, 0.412

22
CC#CCC(=O)CNC(C)=O
C 2.6019 1.8506 2.6432
C 2.1411 0.5545 2.1554
C 1.7581 -0.5137 1.7485
C 1.2616 -1.7835 1.2280
C 0.0884 -1.6683 0.2662
O -0.5886 -2.6380 0.0085
C -0.1704 -0.3279 -0.3691
N -1.2477 -0.4366 -1.3071
C -1.7707 0.6675 -1.8949
C -2.9394 0.4286 -2.8173
O -1.3135 1.7801 -1.6930
H 2.0337 2.6548 2.1797
H 3.6542 1.9977 2.4094
H 2.4776 1.9219 3.7217
H 2.0532 -2.3016 0.6805
H 0.9534 -2.4518 2.0311
H -0.3911 0.4002 0.4154
H 0.7513 0.0266 -0.8396
H -1.6694 -1.3439 -1.4121
H -2.6611 0.7472 -3.8191
H -3.2523 -0.6127 -2.8460
H -3.7701 1.0484 -2.4894